Bond dissociation enthalpies of C=CCC1CCC(C(=O)OC)C1=O, computed (gas phase, 298.15 K, ±2 kJ/mol)

{"bond": "C-C", "radicals_formed": "[CH2]C=C + COC(=O)C1CC[CH]C1=O", "bond_dissociation_enthalpy_kj_per_mol": 279.5}
{"bond": "C-C", "radicals_formed": "C=CCC1CC[CH]C1=O + CO[C]=O", "bond_dissociation_enthalpy_kj_per_mol": 353.2}
{"bond": "C-H", "radicals_formed": "C=C[CH]C1CCC(C(=O)OC)C1=O + [H]", "bond_dissociation_enthalpy_kj_per_mol": 360.9}
{"bond": "C-H", "radicals_formed": "C=CC[C]1CCC(C(=O)OC)C1=O + [H]", "bond_dissociation_enthalpy_kj_per_mol": 366.2}
{"bond": "C-O", "radicals_formed": "C=CCC1CCC(C([O])=O)C1=O + [CH3]", "bond_dissociation_enthalpy_kj_per_mol": 371.6}
{"bond": "C-H", "radicals_formed": "C=CCC1CC[C](C(=O)OC)C1=O + [H]", "bond_dissociation_enthalpy_kj_per_mol": 380.5}
{"bond": "C-H", "radicals_formed": "C=CCC1[CH]CC(C(=O)OC)C1=O + [H]", "bond_dissociation_enthalpy_kj_per_mol": 414.8}
{"bond": "C-H", "radicals_formed": "[CH2]OC(=O)C1CCC(CC=C)C1=O + [H]", "bond_dissociation_enthalpy_kj_per_mol": 417.7}
{"bond": "C-H", "radicals_formed": "C=CCC1C[CH]C(C(=O)OC)C1=O + [H]", "bond_dissociation_enthalpy_kj_per_mol": 418.0}
{"bond": "C-O", "radicals_formed": "C=CCC1CCC([C]=O)C1=O + C[O]", "bond_dissociation_enthalpy_kj_per_mol": 421.8}
{"bond": "C-C", "radicals_formed": "[CH]=C + [CH2]C1CCC(C(=O)OC)C1=O", "bond_dissociation_enthalpy_kj_per_mol": 422.0}
{"bond": "C-H", "radicals_formed": "C=[C]CC1CCC(C(=O)OC)C1=O + [H]", "bond_dissociation_enthalpy_kj_per_mol": 451.8}
{"bond": "C-H", "radicals_formed": "[CH]=CCC1CCC(C(=O)OC)C1=O + [H]", "bond_dissociation_enthalpy_kj_per_mol": 465.2}